**Reaction thermochemistry, calculated (gas phase, 298.15 K, ±0.5 kcal/mol)**

reaction	reaction enthalpy (kcal/mol)	ΔG (kcal/mol)
CC(=O)N=CCF + ClCl -> CC(=O)N=CC(F)Cl + Cl	-29.2	-28.5
CC(=O)N=CCF + C -> CC + O=CN=CCF	10.6	10.0